# Electron affinities of radicals (calculated, gas phase, 298.15 K, machine-learned potential, ±2 kJ/mol)

radical: anion | electron affinity (kJ/mol)
- [NH]CC1CCCC(c2ccccc2)O1: [NH-]CC1CCCC(c2ccccc2)O1 | 90.4
- [NH]CC1CCCCO1: [NH-]CC1CCCCO1 | 79.1